Relaxed molecules: computed positions (Å); atoms in the order of the SMILES, hydrogens last

Positions:
C1 -0.84 2.47 -1.68
C2 -1.21 1.90 -0.54
C3 -0.34 1.05 0.31
C4 0.91 0.41 -0.21
C5 -0.30 -0.43 0.05
S6 -0.31 -1.50 1.49
C7 0.71 -2.80 0.78
O8 0.53 -0.82 2.51
H9 0.17 2.36 -2.07
H10 -1.53 3.07 -2.26
H11 -2.22 2.05 -0.18
H12 -0.31 1.30 1.36
H13 1.19 0.56 -1.24
H14 1.72 0.32 0.51
H15 -0.87 -0.82 -0.79
H16 0.85 -3.55 1.54
H17 0.19 -3.23 -0.08
H18 1.66 -2.36 0.49

Bonds of each atom but hydrogen, with their lengths:
C1: C2 1.33, H9 1.09, H10 1.08
C2: C1 1.33, C3 1.48, H11 1.08
C3: C2 1.48, C4 1.50, C5 1.50, H12 1.08
C4: C3 1.50, C5 1.50, H13 1.08, H14 1.09
C5: C3 1.50, C4 1.50, S6 1.79, H15 1.09
S6: C5 1.79, C7 1.80, O8 1.49
C7: S6 1.80, H16 1.08, H17 1.09, H18 1.09
O8: S6 1.49

Double bonds: C1=C2, S6=O8

SMILES: C=C[C@@H]1C[C@H]1[S@@](C)=O

---

Positions:
C1 1.97 -1.07 -0.36
C2 0.76 -2.01 -0.42
C3 0.17 -2.29 0.96
C4 1.20 -3.33 -1.03
N5 -0.27 -1.48 -1.34
C6 -0.89 -0.38 -1.16
C7 -0.77 0.62 -0.10
C8 -1.54 1.72 -0.12
S9 -1.45 2.87 1.20
C10 -0.79 4.32 0.43
O11 -0.48 2.40 2.15
O12 -2.79 3.16 1.62
H13 1.76 -0.14 0.15
H14 2.78 -1.57 0.18
H15 2.32 -0.85 -1.36
H16 -0.12 -1.38 1.50
H17 0.91 -2.81 1.57
H18 -0.70 -2.93 0.87
H19 0.35 -4.01 -1.12
H20 1.97 -3.81 -0.42
H21 1.61 -3.17 -2.03
H22 -1.63 -0.13 -1.93
H23 -0.08 0.50 0.72
H24 -2.27 1.93 -0.88
H25 0.21 4.11 0.07
H26 -1.46 4.63 -0.37
H27 -0.77 5.09 1.21

Bonds of each atom but hydrogen, with their lengths:
C1: C2 1.53, H13 1.08, H14 1.09, H15 1.08
C2: C1 1.53, C3 1.53, C4 1.52, N5 1.48
C3: C2 1.53, H16 1.10, H17 1.09, H18 1.08
C4: C2 1.52, H19 1.09, H20 1.09, H21 1.09
N5: C2 1.48, C6 1.28
C6: N5 1.28, C7 1.46, H22 1.10
C7: C6 1.46, C8 1.34, H23 1.08
C8: C7 1.34, S9 1.75, H24 1.07
S9: C8 1.75, C10 1.77, O11 1.44, O12 1.43
C10: S9 1.77, H25 1.08, H26 1.09, H27 1.10
O11: S9 1.44
O12: S9 1.43

Double bonds: N5=C6, C7=C8, S9=O11, S9=O12

SMILES: CC(C)(C)/N=C\C=C\S(C)(=O)=O

---

Positions:
O1 -2.20 3.00 1.49
N2 -1.52 2.00 1.32
O3 -0.33 1.91 1.58
C4 -2.21 0.85 0.76
C5 -1.66 -0.36 0.60
C6 -0.28 -0.85 0.91
O7 -0.45 -2.23 1.19
C8 0.64 -0.62 -0.26
C9 1.58 0.36 -0.43
C10 2.23 0.28 -1.69
C11 1.76 -0.75 -2.45
S12 0.54 -1.64 -1.65
H13 -3.22 1.09 0.50
H14 -2.31 -1.11 0.17
H15 0.13 -0.32 1.77
H16 0.42 -2.61 1.32
H17 1.78 1.11 0.32
H18 3.00 0.96 -2.01
H19 2.09 -1.05 -3.43

Bonds of each atom but hydrogen, with their lengths:
O1: N2 1.22
N2: O1 1.22, O3 1.22, C4 1.45
O3: N2 1.22
C4: N2 1.45, C5 1.34, H13 1.07
C5: C4 1.34, C6 1.50, H14 1.08
C6: C5 1.50, O7 1.42, C8 1.51, H15 1.09
O7: C6 1.42, H16 0.96
C8: C6 1.51, C9 1.37, S12 1.73
C9: C8 1.37, C10 1.42, H17 1.08
C10: C9 1.42, C11 1.36, H18 1.08
C11: C10 1.36, S12 1.71, H19 1.08
S12: C8 1.73, C11 1.71

Double bonds: O1=N2, C4=C5
Aromatic bonds: C8:C9, C8:S12, C9:C10, C10:C11, C11:S12

SMILES: O=[N+]([O-])/C=C\[C@@H](O)c1cccs1